Conformers, calculated (isolated molecules, atoms numbered as in the SMILES, hydrogens last, machine-learned potential, ±0.4 kJ/mol):

FC[C@@H]1C=C[C@H](c2ccncc2)C=C1

conformer,shape,energy above the lowest (kJ/mol)
1,F1-C2-C3-C4 63°; C5-C6-C7-C8 -62°,0.0
2,F1-C2-C3-C4 -173°; C5-C6-C7-C8 115°,0.9

N#C[C@@H]1C=C[C@H](C(N)=O)C=C1

conformer,shape,energy above the lowest (kJ/mol)
1,C5-C6-C7-N8 -93°; C6-C7-N8-H16 7°,0.0
2,C5-C6-C7-N8 166°; C6-C7-N8-H16 -177°,12.1

N#C[C@@H]1C=C[C@H](C2CC2)C=C1

conformer,shape,energy above the lowest (kJ/mol)
1,C5-C6-C7-C8 83°,0.0
2,C5-C6-C7-C8 -80°,4.9

N#C[C@@H]1C=C[C@H](C=O)C=C1

conformer,shape,energy above the lowest (kJ/mol)
1,C5-C6-C7-O8 117°,0.0
2,C5-C6-C7-O8 -134°,3.3

N#C[C@@H]1C=C[C@@H](C=O)C=C1

conformer,shape,energy above the lowest (kJ/mol)
1,C5-C6-C7-O8 -121°,0.0
2,C5-C6-C7-O8 -5°,1.6

N#C[C@@H]1C=C[C@H](N)C=C1

conformer,shape,energy above the lowest (kJ/mol)
1,C5-C6-N7-H14 -70°,0.0
2,C5-C6-N7-H14 177°,10.6